Conformers of CCC[C@@](N)(C#N)C(=O)O (computed, isolated molecules, atoms numbered as in the SMILES, hydrogens last, from a machine-learned potential, ±0.4 kJ/mol)

conformer: shape, ΔE (kJ/mol)
1: C1-C2-C3-C4 179°; C2-C3-C4-N5 -61°; C3-C4-N5-H18 171°; C3-C4-C8-O9 100°; C4-C8-O10-H20 177°, 0.00
2: C1-C2-C3-C4 179°; C2-C3-C4-N5 62°; C3-C4-N5-H18 -75°; C3-C4-C8-O9 113°; C4-C8-O10-H20 179°, 0.33
3: C1-C2-C3-C4 -177°; C2-C3-C4-N5 -63°; C3-C4-N5-H18 63°; C3-C4-C8-O9 -10°; C4-C8-O10-H20 179°, 1.09
4: C1-C2-C3-C4 63°; C2-C3-C4-N5 49°; C3-C4-N5-H18 73°; C3-C4-C8-O9 137°; C4-C8-O10-H20 -176°, 4.20
5: C1-C2-C3-C4 177°; C2-C3-C4-N5 179°; C3-C4-N5-H18 49°; C3-C4-C8-O9 76°; C4-C8-O10-H20 178°, 4.46